Electron affinities of radicals, calculated (gas phase, 298.15 K, ±0.6 kcal/mol)

{"radical": "[O]c1cc2ccc(C(F)(F)F)cc2o1", "anion": "[O-]c1cc2ccc(C(F)(F)F)cc2o1", "electron_affinity_kcal_per_mol": 65.4}
{"radical": "Cc1cccc2c1[N]C([N+](=O)[O-])=C2", "anion": "Cc1cccc2cc([N+](=O)[O-])[n-]c12", "electron_affinity_kcal_per_mol": 75.2}